# Calculated bond dissociation enthalpies (gas phase, 298.15 K, ±0.5 kcal/mol)

## C=C(C)C1CCOC1=O

bond,radicals formed,bond dissociation enthalpy (kcal/mol)
C-H,[CH]=C(C)C1CCOC1=O + hydrogen atom ([H]),111.4
C-C,C=[C]C1CCOC1=O + methyl radical ([CH3]),99.8
C-H,C=C(C)C1[CH]COC1=O + hydrogen atom ([H]),98.8
C-H,C=C(C)C1C[CH]OC1=O + hydrogen atom ([H]),97.2
C-C,C=[C]C + O=C1[CH]CCO1,93.0
C-H,[CH2]C(=C)C1CCOC1=O + hydrogen atom ([H]),89.3
C-H,C=C(C)[C]1CCOC1=O + hydrogen atom ([H]),81.4

## C=CC1CCOC1=O

bond,radicals formed,bond dissociation enthalpy (kcal/mol)
C-H,[CH]=CC1CCOC1=O + hydrogen atom ([H]),111.0
C-H,C=[C]C1CCOC1=O + hydrogen atom ([H]),108.6
C-H,C=CC1[CH]COC1=O + hydrogen atom ([H]),99.6
C-H,C=CC1C[CH]OC1=O + hydrogen atom ([H]),97.4
C-C,vinyl radical ([CH]=C) + O=C1[CH]CCO1,95.2
C-H,C=C[C]1CCOC1=O + hydrogen atom ([H]),80.0

## C=CC1COC(=O)C1

bond,radicals formed,bond dissociation enthalpy (kcal/mol)
C-H,[CH]=CC1COC(=O)C1 + hydrogen atom ([H]),111.5
C-H,C=[C]C1COC(=O)C1 + hydrogen atom ([H]),108.8
C-C,vinyl radical ([CH]=C) + O=C1C[CH]CO1,99.3
C-H,C=CC1[CH]OC(=O)C1 + hydrogen atom ([H]),97.7
C-H,C=CC1[CH]C(=O)OC1 + hydrogen atom ([H]),96.1
C-H,C=C[C]1COC(=O)C1 + hydrogen atom ([H]),83.9

## CC#CC1CCOC1=O

bond,radicals formed,bond dissociation enthalpy (kcal/mol)
C-C,methyl radical ([CH3]) + [C]#CC1CCOC1=O,126.5
C-C,[C]#CC + O=C1[CH]CCO1,116.9
C-H,CC#CC1[CH]COC1=O + hydrogen atom ([H]),100.5
C-H,CC#CC1C[CH]OC1=O + hydrogen atom ([H]),97.3
C-H,[CH2]C#CC1CCOC1=O + hydrogen atom ([H]),91.4
C-H,CC#C[C]1CCOC1=O + hydrogen atom ([H]),82.7

## CC#CC1COC(=O)C1

bond,radicals formed,bond dissociation enthalpy (kcal/mol)
C-C,methyl radical ([CH3]) + [C]#CC1COC(=O)C1,126.5
C-C,[C]#CC + O=C1C[CH]CO1,122.3
C-H,CC#CC1[CH]OC(=O)C1 + hydrogen atom ([H]),98.5
C-H,CC#CC1[CH]C(=O)OC1 + hydrogen atom ([H]),96.9
C-H,[CH2]C#CC1COC(=O)C1 + hydrogen atom ([H]),91.5
C-H,CC#C[C]1COC(=O)C1 + hydrogen atom ([H]),86.8

## CC1CCOC1=O

bond,radicals formed,bond dissociation enthalpy (kcal/mol)
C-H,[CH2]C1CCOC1=O + hydrogen atom ([H]),102.3
C-H,CC1[CH]COC1=O + hydrogen atom ([H]),99.5
C-H,CC1C[CH]OC1=O + hydrogen atom ([H]),97.2
C-H,C[C]1CCOC1=O + hydrogen atom ([H]),91.1
C-C,methyl radical ([CH3]) + O=C1[CH]CCO1,85.5